Bond dissociation enthalpy by substituent, computed (gas phase, 298.15 K, from a machine-learned potential, ±0.02 eV)

| substituent | molecule | product | bond dissociation enthalpy (eV) |
| --- | --- | --- | --- |
| benzyl | OCNc1cccc(Cc2ccccc2)c1 | OCNc1cc[c]c(Cc2ccccc2)c1 + [H] | 4.901 |
| cyclopropyl | OCNc1cccc(C2CC2)c1 | OCNc1cc[c]c(C2CC2)c1 + [H] | 4.910 |
| vinyl | C=Cc1cccc(NCO)c1 | C=Cc1[c]ccc(NCO)c1 + [H] | 4.912 |
| phenyl | OCNc1cccc(-c2ccccc2)c1 | OCNc1cc[c]c(-c2ccccc2)c1 + [H] | 4.929 |
| aminomethyl | NCc1cccc(NCO)c1 | NCc1[c]ccc(NCO)c1 + [H] | 4.930 |
| H | OCNc1ccccc1 | OCNc1cc[c]cc1 + [H] | 4.934 |
| methoxycarbonyl | COC(=O)c1cccc(NCO)c1 | COC(=O)c1[c]ccc(NCO)c1 + [H] | 4.969 |
| trifluoromethyl | OCNc1cccc(C(F)(F)F)c1 | OCNc1cc[c]c(C(F)(F)F)c1 + [H] | 4.986 |

| substituent | molecule | product | bond dissociation enthalpy (eV) |
| --- | --- | --- | --- |
| amino | C#CCC(N)CN | C#CCC(N)[CH]N + [H] | 3.951 |
| 4-(trifluoromethyl)phenyl | C#CCC(CN)c1ccc(C(F)(F)F)cc1 | C#CCC([CH]N)c1ccc(C(F)(F)F)cc1 + [H] | 3.964 |
| 4-fluorophenyl | C#CCC(CN)c1ccc(F)cc1 | C#CCC([CH]N)c1ccc(F)cc1 + [H] | 3.967 |
| H | C#CCCCN | C#CCC[CH]N + [H] | 3.984 |
| 4-nitrophenyl | C#CCC(CN)c1ccc([N+](=O)[O-])cc1 | C#CCC([CH]N)c1ccc([N+](=O)[O-])cc1 + [H] | 3.991 |
| fluoro | C#CCC(F)CN | C#CCC(F)[CH]N + [H] | 4.005 |

| substituent | molecule | product | bond dissociation enthalpy (eV) |
| --- | --- | --- | --- |
| 4-fluorophenyl | COCCOCOCc1ccc(F)cc1 | COCCO[CH]OCc1ccc(F)cc1 + [H] | 4.238 |
| H | COCCOCOC | CO[CH]OCCOC + [H] | 4.242 |
| 4-pyridyl | COCCOCOCc1ccncc1 | COCCO[CH]OCc1ccncc1 + [H] | 4.254 |
| ethynyl | C#CCOCOCCOC | C#CCO[CH]OCCOC + [H] | 4.259 |
| acetyl | COCCOCOCC(C)=O | COCCO[CH]OCC(C)=O + [H] | 4.263 |
| methylsulfinyl | COCCOCOCS(C)=O | COCCO[CH]OCS(C)=O + [H] | 4.311 |